# Conformers, computed (gas phase, atoms numbered as in the SMILES, hydrogens last, ±0.1 kcal/mol)

## CC[C@@H](Cc1ccccc1)N=O

| conformer | shape | ΔE (kcal/mol) |
| --- | --- | --- |
| 1 | C1-C2-C3-C4 176°; C2-C3-C4-C5 -67°; C3-C4-C5-C6 104°; C2-C3-N11-O12 124° | 0.00 |
| 2 | C1-C2-C3-C4 177°; C2-C3-C4-C5 -176°; C3-C4-C5-C6 86°; C2-C3-N11-O12 118° | 0.21 |
| 3 | C1-C2-C3-C4 -59°; C2-C3-C4-C5 -63°; C3-C4-C5-C6 107°; C2-C3-N11-O12 -122° | 0.55 |
| 4 | C1-C2-C3-C4 71°; C2-C3-C4-C5 -174°; C3-C4-C5-C6 -92°; C2-C3-N11-O12 112° | 0.84 |
| 5 | C1-C2-C3-C4 64°; C2-C3-C4-C5 54°; C3-C4-C5-C6 -104°; C2-C3-N11-O12 -1° | 0.93 |

## COCCOC(=O)OCCF

| conformer | shape | ΔE (kcal/mol) |
| --- | --- | --- |
| 1 | C1-O2-C3-C4 -77°; O2-C3-C4-O5 -62°; C3-C4-O5-C6 96°; C4-O5-C6-O7 8°; O5-C6-O8-C9 179° | 0.00 |
| 2 | C1-O2-C3-C4 -176°; O2-C3-C4-O5 68°; C3-C4-O5-C6 80°; C4-O5-C6-O7 1°; O5-C6-O8-C9 180° | 0.00 |
| 3 | C1-O2-C3-C4 179°; O2-C3-C4-O5 176°; C3-C4-O5-C6 84°; C4-O5-C6-O7 1°; O5-C6-O8-C9 180° | 0.22 |
| 4 | C1-O2-C3-C4 83°; O2-C3-C4-O5 -71°; C3-C4-O5-C6 -81°; C4-O5-C6-O7 -4°; O5-C6-O8-C9 180° | 0.47 |
| 5 | C1-O2-C3-C4 180°; O2-C3-C4-O5 -180°; C3-C4-O5-C6 -179°; C4-O5-C6-O7 0°; O5-C6-O8-C9 180° | 0.59 |

## CP(C)CC(=O)/N=C/C=O

| conformer | shape | ΔE (kcal/mol) |
| --- | --- | --- |
| 1 | C1-P2-C4-C5 59°; P2-C4-C5-O6 -79°; C4-C5-N7-C8 127°; N7-C8-C9-O10 178° | 0.00 |
| 2 | C1-P2-C4-C5 -179°; P2-C4-C5-O6 91°; C4-C5-N7-C8 105°; N7-C8-C9-O10 -180° | 0.42 |
| 3 | C1-P2-C4-C5 44°; P2-C4-C5-O6 80°; C4-C5-N7-C8 134°; N7-C8-C9-O10 178° | 0.93 |

## CP(C)CC(=O)/N=C\C=O

| conformer | shape | ΔE (kcal/mol) |
| --- | --- | --- |
| 1 | C1-P2-C4-C5 -180°; P2-C4-C5-O6 94°; C4-C5-N7-C8 108°; N7-C8-C9-O10 178° | 0.00 |
| 2 | C1-P2-C4-C5 57°; P2-C4-C5-O6 -79°; C4-C5-N7-C8 115°; N7-C8-C9-O10 179° | 0.16 |
| 3 | C1-P2-C4-C5 160°; P2-C4-C5-O6 -122°; C4-C5-N7-C8 -111°; N7-C8-C9-O10 -178° | 1.25 |
| 4 | C1-P2-C4-C5 -53°; P2-C4-C5-O6 78°; C4-C5-N7-C8 -101°; N7-C8-C9-O10 15° | 1.34 |
| 5 | C1-P2-C4-C5 -73°; P2-C4-C5-O6 85°; C4-C5-N7-C8 -102°; N7-C8-C9-O10 15° | 2.49 |

## O[C@@H](C[SiH3])[C@@H](O)c1ccc(F)cc1

| conformer | shape | ΔE (kcal/mol) |
| --- | --- | --- |
| 1 | H14-O1-C2-C3 -172°; O1-C2-C3-Si4 -51°; O1-C2-C5-O6 56°; C2-C5-O6-H22 -176°; C2-C5-C7-C8 103°; hydrogen bond O1-H···O6 2.18 Å | 0.00 |
| 2 | H14-O1-C2-C3 -172°; O1-C2-C3-Si4 49°; O1-C2-C5-O6 57°; C2-C5-O6-H22 -175°; C2-C5-C7-C8 -75°; hydrogen bond O1-H···O6 2.18 Å | 0.50 |
| 3 | H14-O1-C2-C3 -171°; O1-C2-C3-Si4 -155°; O1-C2-C5-O6 58°; C2-C5-O6-H22 -178°; C2-C5-C7-C8 -64°; hydrogen bond O1-H···O6 2.18 Å | 1.05 |
| 4 | H14-O1-C2-C3 62°; O1-C2-C3-Si4 -68°; O1-C2-C5-O6 54°; C2-C5-O6-H22 -44°; C2-C5-C7-C8 102°; hydrogen bond O6-H···O1 2.12 Å | 1.38 |
| 5 | H14-O1-C2-C3 65°; O1-C2-C3-Si4 47°; O1-C2-C5-O6 56°; C2-C5-O6-H22 -46°; C2-C5-C7-C8 -78°; hydrogen bond O6-H···O1 2.14 Å | 1.74 |

## CC(C)(C)[C@@H]1CCC[C@@H]2C[C@H](Cl)CC[C@@H]21

| conformer | shape | ΔE (kcal/mol) |
| --- | --- | --- |
| 1 | C1-C2-C5-C6 48° | 0.00 |
| 2 | C1-C2-C5-C6 49° | 4.43 |